Relaxed molecules, computed positions (pm). Atoms in no particular order

atom  x (pm)  y (pm)  z (pm)
C1    -40.2   44.3    -114.8
H2    -73.4   -178.3  139.3
H3    118.0   -47.2   226.8
H4    106.4   200.9   -122.6
H5    -85.3   68.6    -209.9
S6    -282.7  -126.1  -229.3
C7    -203.7  -143.7  -89.0
C8    123.3   84.5    57.3
H9    -234.3  -222.7  -20.6
C10   234.0   160.6   107.6
C11   66.3    117.8   -66.2
C12   73.2    -22.3   131.8
C13   -91.2   -63.1   -41.0
N14   323.3   222.0   148.4
C15   -33.8   -95.3   82.2

SMILES: N#Cc1ccc(C=S)cc1

atom  x (pm)  y (pm)  z (pm)
O1    389.9   89.4    -182.8
H2    -178.3  -25.1   -179.4
H3    -213.8  -0.7    192.6
H4    276.2   121.9   89.8
H5    221.7   220.7   -45.4
C6    -175.5  -94.1   149.9
C7    227.7   118.6   -8.2
C8    318.3   39.2    -100.1
C9    -223.8  -32.5   -81.0
H10   -267.4  64.4    -54.6
C11   96.6    55.9    4.8
H12   314.4   -70.3   -86.3
H13   -96.4   -132.4  213.8
H14   -256.1  -167.0  145.9
N15   -123.1  -74.8   15.3
H16   -302.9  -107.2  -84.0
C17   -7.2    -5.9    9.5

SMILES: CN(C)C#CCC=O

atom  x (pm)  y (pm)  z (pm)
F1    151.9   -103.7  220.4
H2    137.9   -137.1  -34.5
C3    56.6    -76.3   5.5
H4    -220.8  7.3     -130.3
O5    -64.2   -106.0  -64.8
C6    33.0    -115.0  149.8
C7    -56.1   127.0   -47.1
H8    151.0   89.8    -96.0
H9    126.5   117.6   76.4
C10   82.7    73.3    -12.8
H11   -75.5   16.0    -231.8
C12   -112.2  12.2    -128.8
H13   -115.6  141.1   43.2
H14   -40.5   -49.1   196.2
H15   -53.5   221.0   -101.7
H16   -1.3    -218.1  156.3

SMILES: FC[C@@H]1CCCO1

atom  x (pm)  y (pm)  z (pm)
C1    125.4   -162.0  13.4
H2    -112.4  175.2   -130.9
H3    219.5   -164.0  66.7
H4    41.5    138.7   130.1
C5    94.4    -59.1   -62.0
H6    39.0    253.8   -93.2
C7    -19.4   163.2   -74.3
N8    -144.7  50.2    115.3
H9    -105.2  -41.5   99.1
N10   40.0    -271.1  39.5
H11   90.0    -357.7  51.7
H12   -230.0  56.1    61.2
H13   -31.6   -282.2  -30.6
C14   56.2    45.5    -130.9
C15   -51.1   154.2   74.5
H16   -91.6   250.2   106.9
H17   80.2    50.4    -236.8

SMILES: NC=C=CCCN

atom  x (pm)  y (pm)  z (pm)
H1    126.6   73.7    -134.4
N2    -198.2  10.1    164.2
H3    -13.0   213.1   9.8
N4    83.9    -106.4  -45.4
C5    -106.5  56.4    111.1
O6    -21.3   -313.3  1.7
C7    23.3    -208.3  -22.1
H8    -41.7   23.7    -150.8
C9    43.4    26.8    -82.7
C10   9.2     111.0   40.2
H11   94.1    113.2   108.2

SMILES: N#CCCN=C=O

atom  x (pm)  y (pm)  z (pm)
C1    88.0    21.9    140.9
H2    -123.7  -42.6   -174.9
C3    -0.7    -84.8   138.9
H4    -10.4   -149.5  224.9
H5    131.6   263.5   -182.6
C6    101.5   105.8   31.0
S7    34.5    183.1   -227.1
C8    -64.6   -24.8   -86.1
H9    -233.1  -230.8  -97.6
H10   170.8   188.7   33.9
H11   147.4   40.2    229.3
C12   24.9    82.1    -82.9
S13   -188.7  -244.7  27.6
C14   -77.4   -108.1  24.7

SMILES: Sc1cccc(S)c1